## Proton affinities, calculated (isolated molecules, 298.15 K, from a machine-learned potential, ±0.02 eV)

### O=C(OCF)c1cccc(Cl)c1

ion formed	atom	proton affinity (eV)
[OH+]=C(OCF)c1cccc(Cl)c1	O	8.353

### O=C(OCF)c1ccccc1

ion formed	atom	proton affinity (eV)
[OH+]=C(OCF)c1ccccc1	O	8.504

### O=C(OCO)c1cccc(-c2ccccc2)c1

ion formed	atom	proton affinity (eV)
OCOC(=[OH+])c1cccc(-c2ccccc2)c1	O	8.861
O=C([OH+]CO)c1cccc(-c2ccccc2)c1	O	7.959

### O=C(OCO)c1cccc(Br)c1

ion formed	atom	proton affinity (eV)
OCOC(=[OH+])c1cccc(Br)c1	O	8.532
O=C([OH+]CO)c1cccc(Br)c1	O	7.741

### O=C(OCO)c1cccc(C(F)(F)F)c1

ion formed	atom	proton affinity (eV)
OCOC(=[OH+])c1cccc(C(F)(F)F)c1	O	8.554
O=C([OH+]CO)c1cccc(C(F)(F)F)c1	O	7.637

### O=C(OCO)c1cccc(C2CC2)c1

ion formed	atom	proton affinity (eV)
OCOC(=[OH+])c1cccc(C2CC2)c1	O	8.798
O=C([OH+]CO)c1cccc(C2CC2)c1	O	7.996

### O=C(OCO)c1cccc(CO)c1

ion formed	atom	proton affinity (eV)
OCOC(=[OH+])c1cccc(CO)c1	O	8.903
O=C(OCO)c1cccc(C[OH2+])c1	O	8.073
O=C([OH+]CO)c1cccc(CO)c1	O	8.034

### O=C(OCO)c1cccc(F)c1

ion formed	atom	proton affinity (eV)
OCOC(=[OH+])c1cccc(F)c1	O	8.521
O=C([OH+]CO)c1cccc(F)c1	O	7.721

### O=C(OCO)c1cccc(S)c1

ion formed	atom	proton affinity (eV)
OCOC(=[OH+])c1cccc(S)c1	O	8.631
O=C(OCO)c1cccc([SH2+])c1	S	8.071
O=C([OH+]CO)c1cccc(S)c1	O	7.831

### O=C(OCO)c1ccccc1

ion formed	atom	proton affinity (eV)
OCOC(=[OH+])c1ccccc1	O	8.671
O=C([OH+]CO)c1ccccc1	O	7.874

### O=C(OCS)c1cccc(Cc2ccccc2)c1

ion formed	atom	proton affinity (eV)
[OH+]=C(OCS)c1cccc(Cc2ccccc2)c1	O	8.858
O=C(OC[SH2+])c1cccc(Cc2ccccc2)c1	S	8.209
O=C([OH+]CS)c1cccc(Cc2ccccc2)c1	O	8.086

### O=C(OCS)c1cccc(O)c1

ion formed	atom	proton affinity (eV)
Oc1cccc(C(=[OH+])OCS)c1	O	8.718
O=C(OC[SH2+])c1cccc(O)c1	S	8.150
O=C([OH+]CS)c1cccc(O)c1	O	7.863
O=C(OCS)c1cccc([OH2+])c1	O	7.595